Bond dissociation enthalpies (calculated, isolated molecules, 298.15 K, from a machine-learned potential, ±0.6 kcal/mol)

**CC(=O)c1csc(-c2ccccc2)n1**

bond	radicals formed	bond dissociation enthalpy (kcal/mol)
C-H	CC(=O)c1[c]sc(-c2ccccc2)n1 + hydrogen atom ([H])	120.0
C-C	CC(=O)c1cs[c]n1 + phenyl radical ([c]1ccccc1)	119.9
C-H	CC(=O)c1csc(-c2cc[c]cc2)n1 + hydrogen atom ([H])	113.1
C-H	CC(=O)c1csc(-c2c[c]ccc2)n1 + hydrogen atom ([H])	112.8
C-H	CC(=O)c1csc(-c2[c]cccc2)n1 + hydrogen atom ([H])	112.4
C-C	acetyl radical (C[C]=O) + [c]1csc(-c2ccccc2)n1	101.0
C-H	[CH2]C(=O)c1csc(-c2ccccc2)n1 + hydrogen atom ([H])	95.7
C-C	methyl radical ([CH3]) + O=[C]c1csc(-c2ccccc2)n1	88.1

**O=C(O)C(S)c1ccccc1**

bond	radicals formed	bond dissociation enthalpy (kcal/mol)
C-H	O=C(O)C(S)c1cc[c]cc1 + hydrogen atom ([H])	113.0
C-H	O=C(O)C(S)c1[c]cccc1 + hydrogen atom ([H])	113.0
C-H	O=C(O)C(S)c1c[c]ccc1 + hydrogen atom ([H])	112.8
O-H	[O]C(=O)C(S)c1ccccc1 + hydrogen atom ([H])	108.4
C-O	O=[C]C(S)c1ccccc1 + hydroxyl radical ([OH])	108.1
S-H	O=C(O)C([S])c1ccccc1 + hydrogen atom ([H])	87.9
C-C	O=C(O)[CH]S + phenyl radical ([c]1ccccc1)	84.9
C-H	O=C(O)[C](S)c1ccccc1 + hydrogen atom ([H])	79.3
C-C	O=[C]O + S[CH]c1ccccc1	73.3
C-S	O=C(O)[CH]c1ccccc1 + sulfanyl radical ([SH])	56.0

**N#Cc1cccc(S(=O)(=O)NCN)c1**

bond	radicals formed	bond dissociation enthalpy (kcal/mol)
C-C	[C]#N + NCNS(=O)(=O)c1c[c]ccc1	132.5
C-H	N#Cc1[c]c(S(=O)(=O)NCN)ccc1 + hydrogen atom ([H])	116.0
C-H	N#Cc1[c]ccc(S(=O)(=O)NCN)c1 + hydrogen atom ([H])	115.0
C-H	N#Cc1cc[c]c(S(=O)(=O)NCN)c1 + hydrogen atom ([H])	114.9
C-H	N#Cc1c[c]cc(S(=O)(=O)NCN)c1 + hydrogen atom ([H])	113.8
N-H	N#Cc1cccc(S(=O)(=O)NC[NH])c1 + hydrogen atom ([H])	102.4
N-H	N#Cc1cccc(S(=O)(=O)[N]CN)c1 + hydrogen atom ([H])	101.1
C-H	N#Cc1cccc(S(=O)(=O)N[CH]N)c1 + hydrogen atom ([H])	91.2
C-N	N#Cc1cccc(S([NH])(=O)=O)c1 + [CH2]N	85.5
C-N	[CH2]NS(=O)(=O)c1cccc(C#N)c1 + amino radical ([NH2])	83.9
C-S	N#Cc1c[c]ccc1 + NCN[S](=O)=O	82.5
N-S	N#Cc1cccc([S](=O)=O)c1 + [NH]CN	74.4